## Enthalpies of isomers (computed, gas phase, 298.15 K)

### C17H24F2N2O (±0.014 eV)

isomer	relative enthalpy (eV)
FC(F)c1ncncc1O[C@@H]1CCCC[C@H]2CCCC[C@H]2C1	0.034
FC(F)c1ncncc1O[C@@H]1CCCC[C@H]2CCCC[C@@H]2C1	0.000
FC(F)c1ncncc1O[C@@H]1CCCC[C@@H]2CCCC[C@H]2C1	0.009
FC(F)c1ncncc1O[C@@H]1CCCC[C@@H]2CCCC[C@@H]2C1	0.224

### C6H6O2 (±0.008 eV)

isomer	relative enthalpy (eV)
C#CC/C(O)=C/C=O	0.000
C#CC/C(O)=C\C=O	0.343

### C11H12O2 (±0.02 eV)

isomer	relative enthalpy (eV)
COC(=O)/C(C)=C/c1ccccc1	0.000
Cc1ccc([C@@H]2O[C@H]2[C@H]2CO2)cc1	2.089

### C13H19FN2O6S (±0.014 eV)

isomer	relative enthalpy (eV)
O=C(O)[C@@H]1O[C@@H]2O[C@@]21S(=O)(=O)N[C@H]1CC[C@@]2(F)CNCC[C@@H]2C1	0.000
O=C(O)[C@@H]1O[C@@H]2O[C@@]21S(=O)(=O)N[C@@H]1CC[C@@]2(F)CNCC[C@@H]2C1	0.043
O=C(O)[C@@H]1O[C@@H]2O[C@@]21S(=O)(=O)N[C@@H]1CC[C@@]2(F)CNCC[C@H]2C1	0.419

### C7H14N2O3S (±0.02 eV)

isomer	relative enthalpy (eV)
CCO[C@@]1([N+](=O)[O-])C[C@H](SC)CN1	3.928
NC(=O)[C@@H]1CCCC[C@H]1S(N)(=O)=O	0.000
CC(=O)N[C@@H]1CCC[C@H]1S(N)(=O)=O	0.201
CN(C)[C@@H]1CC(=O)N(S(C)(=O)=O)C1	1.346
O=S(=O)(N[C@@H]1CCCO1)[C@@H]1CCN1	2.498
NS(=O)(=O)[C@@H]1CC[C@@H]2NCC[C@@H]2O1	1.453
O=C(NCCO)N1CSCC[C@@H]1O	0.589
CO[C@@H](C)O[C@H]1NC[C@@H](/C=N/O)S1	3.386
CN(C)N1C[C@@H](S(C)(=O)=O)CC1=O	2.067
CS(=O)(=O)[C@@H]1CCN(CN)C(=O)C1	0.793
NS(=O)(=O)[C@@H]1COC[C@H]2NCC[C@@H]12	1.536
CO[C@@H]1C[C@@H](C(=O)O)S[C@H](CN)N1	0.984

### C11H16N4O2 (±0.03 eV)

isomer	relative enthalpy (eV)
O=C(O[C@@]12CCCC[C@@H]1CCN2)c1nnc[nH]1	0.000
CCc1nnn(COc2ccc(C(C)C)o2)n1	2.206
O=C(Nc1cccc(NO)c1)N[C@@H]1CCCN1	1.089
O=C(Oc1ncn[nH]1)[C@@H]1NC[C@@H]2CCCC[C@H]21	0.248
C#C[C@@H]1C[C@@H](O)[C@@H](CCc2nn[nH]n2)[C@@H](O)C1	2.776

### C4H10FN3S (±0.018 eV)

isomer	relative enthalpy (eV)
CN(C)NC(=S)NCF	0.155
NN[C@@]1(F)C[C@@H](N)CS1	0.000

### C9H14F3N3Si (±0.03 eV)

isomer	relative enthalpy (eV)
C[Si](C)(CC(F)(F)F)c1cccnc1NN	0.507
CNc1ncnc(C(F)(F)F)c1[Si](C)(C)C	0.000